# Electron affinities of radicals (computed, gas phase, 298.15 K, ±1.8 kJ/mol)

| radical | anion | electron affinity (kJ/mol) |
| --- | --- | --- |
| C[N]CC(C)C | C[N-]CC(C)C | 70.8 |
| C[N]CN | C[N-]CN | 79.3 |
| C[N]Cc1ccccc1 | C[N-]Cc1ccccc1 | 89.0 |
| CNC[NH] | CNC[NH-] | 91.8 |
| CN[CH]C(=O)OC | CN[CH-]C(=O)OC | 92.4 |
| CN[CH]C=O | CN[CH-]C=O | 105.0 |
| C[N]CC(=O)OC | C[N-]CC(=O)OC | 106.1 |
| C[N]COC | C[N-]COC | 110.1 |
| C[N]CC(F)(F)F | C[N-]CC(F)(F)F | 121.7 |
| C[N]CC=O | C[N-]CC=O | 123.5 |
| C[N]CNC(C)=O | C[N-]CNC(C)=O | 127.3 |
| COC(=O)CN[CH]C=O | COC(=O)CN[CH-]C=O | 133.1 |
| COC(=O)[CH]NCC=O | COC(=O)[CH-]NCC=O | 133.5 |
| COC(=O)[CH]NCCO | COC(=O)[CH-]NCCO | 150.3 |
| COC(=O)C[N]CCO | COC(=O)C[N-]CCO | 153.7 |
| COC(=O)C[N]CC=O | COC(=O)C[N-]CC=O | 157.9 |
| [CH2]C(=O)NCNC | [CH2-]C(=O)NCNC | 162.1 |
| [CH2]C(=O)OCNC | [CH2-]C(=O)OCNC | 180.8 |
| COC(=O)CNCC[O] | COC(=O)CNCC[O-] | 219.5 |
| CNC[N]C(C)=O | CNC[N-]C(C)=O | 261.9 |